## Bond strengths (computed, isolated molecules, 298.15 K, ±0.02 eV)

### CSCCC(Cl)CC(C)(C)C

bond: radicals formed | bond dissociation enthalpy (eV)
- C-H: [CH2]C(C)(C)CC(Cl)CCSC + [H] | 4.417
- C-H: CSC[CH]C(Cl)CC(C)(C)C + [H] | 4.225
- C-H: CSCCC(Cl)[CH]C(C)(C)C + [H] | 4.195
- C-H: CSCC[C](Cl)CC(C)(C)C + [H] | 4.101
- C-H: [CH2]SCCC(Cl)CC(C)(C)C + [H] | 4.082
- C-H: CS[CH]CC(Cl)CC(C)(C)C + [H] | 4.020
- C-C: CSCC[CH]Cl + [CH2]C(C)(C)C | 3.775
- C-C: [CH2]CSC + CC(C)(C)C[CH]Cl | 3.713
- C-C: [CH2]C(Cl)CCSC + C[C](C)C | 3.696
- C-C: CSCCC(Cl)C[C](C)C + [CH3] | 3.671
- C-Cl: CSCC[CH]CC(C)(C)C + [Cl] | 3.646
- C-C: [CH2]SC + [CH2]C(Cl)CC(C)(C)C | 3.539
- C-S: C[S] + [CH2]CC(Cl)CC(C)(C)C | 3.195
- C-S: [CH3] + CC(C)(C)CC(Cl)CC[S] | 3.177

### CSCCC(Cl)CCN

- N-H: CSCCC(Cl)CC[NH] + [H] | 4.305
- C-H: CSCCC(Cl)[CH]CN + [H] | 4.276
- C-H: CSC[CH]C(Cl)CCN + [H] | 4.232
- C-H: CSCC[C](Cl)CCN + [H] | 4.163
- C-H: [CH2]SCCC(Cl)CCN + [H] | 4.042
- C-H: CS[CH]CC(Cl)CCN + [H] | 4.010
- C-H: CSCCC(Cl)C[CH]N + [H] | 3.993
- C-C: CSCC[CH]Cl + [CH2]CN | 3.854
- C-C: [CH2]CSC + NCC[CH]Cl | 3.781
- C-Cl: CSCC[CH]CCN + [Cl] | 3.737
- C-N: [CH2]CC(Cl)CCSC + [NH2] | 3.735
- C-C: [CH2]C(Cl)CCSC + [CH2]N | 3.588
- C-C: [CH2]SC + [CH2]C(Cl)CCN | 3.534
- C-S: [CH3] + NCCC(Cl)CC[S] | 3.168
- C-S: C[S] + [CH2]CC(Cl)CCN | 3.164

### CSCCC(S)CN(C)C

- C-H: CSC[CH]C(S)CN(C)C + [H] | 4.247
- C-H: [CH2]SCCC(S)CN(C)C + [H] | 4.063
- C-H: [CH2]N(C)CC(S)CCSC + [H] | 4.042
- C-H: CS[CH]CC(S)CN(C)C + [H] | 4.020
- C-H: CSCC[C](S)CN(C)C + [H] | 3.940
- C-H: CSCCC(S)[CH]N(C)C + [H] | 3.933
- S-H: CSCCC([S])CN(C)C + [H] | 3.801
- C-C: [CH2]SC + [CH2]C(S)CN(C)C | 3.534
- C-C: [CH2]CSC + CN(C)C[CH]S | 3.501
- C-N: [CH2]C(S)CCSC + C[N]C | 3.413
- C-N: C[N]CC(S)CCSC + [CH3] | 3.374
- C-C: CSCC[CH]S + [CH2]N(C)C | 3.307
- C-S: CSCC[CH]CN(C)C + [SH] | 3.182
- C-S: C[S] + [CH2]CC(S)CN(C)C | 3.147
- C-S: [CH3] + CN(C)CC(S)CC[S] | 3.125

### FCC(F)CCC(F)(F)F

- C-F: FCC(F)CC[C](F)F + [F] | 5.522
- C-F: FC[CH]CCC(F)(F)F + [F] | 4.932
- C-F: [F] + [CH2]C(F)CCC(F)(F)F | 4.846
- C-H: FCC(F)C[CH]C(F)(F)F + [H] | 4.438
- C-C: [CH2]CC(F)CF + F[C](F)F | 4.392
- C-H: FCC(F)[CH]CC(F)(F)F + [H] | 4.388
- C-H: F[CH]C(F)CCC(F)(F)F + [H] | 4.336
- C-H: FC[C](F)CCC(F)(F)F + [H] | 4.267
- C-C: [CH2]C(F)CF + [CH2]C(F)(F)F | 4.064
- C-C: [CH2]F + F[CH]CCC(F)(F)F | 3.992
- C-C: F[CH]CF + [CH2]CC(F)(F)F | 3.974

### FCCC(CF)Cc1ccccc1

- C-F: [CH2]C(CCF)Cc1ccccc1 + [F] | 4.932
- C-F: [F] + [CH2]CC(CF)Cc1ccccc1 | 4.898
- C-H: FCCC(CF)Cc1cc[c]cc1 + [H] | 4.897
- C-H: FCCC(CF)Cc1[c]cccc1 + [H] | 4.897
- C-H: FCCC(CF)Cc1c[c]ccc1 + [H] | 4.881
- C-C: [CH2]C(CF)CCF + [c]1ccccc1 | 4.496
- C-H: FC[CH]C(CF)Cc1ccccc1 + [H] | 4.335
- C-H: F[CH]C(CCF)Cc1ccccc1 + [H] | 4.321
- C-H: F[CH]CC(CF)Cc1ccccc1 + [H] | 4.291
- C-H: FCC[C](CF)Cc1ccccc1 + [H] | 4.248
- C-C: [CH2]F + [CH2]C(CF)Cc1ccccc1 | 4.003
- C-C: FCC[CH]Cc1ccccc1 + [CH2]F | 3.963
- C-C: [CH2]CF + FC[CH]Cc1ccccc1 | 3.917
- C-H: FCCC([CH]c1ccccc1)CF + [H] | 3.843
- C-C: FC[CH]CCF + [CH2]c1ccccc1 | 3.374

### N#CC(CCN)CCCl

- C-C: [C]#N + NCC[CH]CCCl | 5.213
- C-H: N#CC([CH]CN)CCCl + [H] | 4.361
- N-H: N#CC(CC[NH])CCCl + [H] | 4.323
- C-H: N#CC([CH]CCl)CCN + [H] | 4.286
- C-H: N#CC(C[CH]Cl)CCN + [H] | 4.233
- C-H: N#CC(C[CH]N)CCCl + [H] | 3.994
- C-H: N#C[C](CCN)CCCl + [H] | 3.942
- C-C: [CH2]C(C#N)CCN + [CH2]Cl | 3.887
- C-N: [CH2]CC(C#N)CCCl + [NH2] | 3.728
- C-Cl: [CH2]CC(C#N)CCN + [Cl] | 3.651
- C-C: [CH2]C(C#N)CCCl + [CH2]N | 3.630
- C-C: N#C[CH]CCCl + [CH2]CN | 3.605
- C-C: N#C[CH]CCN + [CH2]CCl | 3.553